**Geometry and vibrations (computed, gas phase, Å, at the energy minimum)**

**Nc1cccc(N(CC(=O)O)[C@H]2Cc3c(B(O)O)cccc32)c1, C16H17BN2O4**

40
Nc1cccc(N(CC(=O)O)[C@H]2Cc3c(B(O)O)cccc32)c1
C 1.1666 -3.9007 1.4025
C 1.7804 1.2608 0.7601
O 1.3940 -2.7198 -3.4825
C 0.3454 -2.8189 1.7368
C -2.3372 1.4902 -0.3872
H 2.6303 -4.7502 -3.6408
C -3.0391 2.6250 -0.7704
H 0.0202 -2.6604 2.7564
H -3.2630 4.7584 -0.6051
H -0.0967 3.0190 1.6645
H -1.1333 -1.2512 -1.9006
C -1.6308 4.0112 0.5819
N -0.5697 0.4754 0.9453
C -2.7060 3.8843 -0.2970
H 0.2734 -0.2023 -1.5331
O 2.3935 -4.6917 -2.7125
N -1.2977 5.2601 1.1148
H -1.9248 -0.9894 0.3985
H -3.8620 2.5199 -1.4640
B 1.6755 -3.5664 -2.4485
H 2.2134 -4.9817 -0.1185
C -1.2663 1.6042 0.5126
C 0.6807 0.6625 1.6198
O 1.8355 1.2330 -0.4386
O 2.7406 1.8142 1.5291
C -0.9198 2.8802 0.9779
H -0.3357 5.3426 1.3992
H 3.4316 2.1175 0.9266
H -1.5696 6.0347 0.5329
C -0.0114 -1.9905 0.6863
H 0.5620 1.2801 2.5097
H 0.9117 -1.9380 -3.2102
C 1.2078 -3.2968 -0.9832
C 0.4047 -2.2215 -0.6155
H 1.4860 -4.5840 2.1772
C 1.5807 -4.1286 0.0877
H -2.6201 0.5349 -0.7978
H 1.0530 -0.3026 1.9606
C -0.8569 -0.7886 0.3042
C -0.3466 -1.0248 -1.1790

Vibrational wavenumbers, cm⁻¹: 14, 29, 40, 41, 50, 61, 76, 113, 129, 155, 184, 201, 226, 235, 251, 275, 283, 308, 345, 383, 416, 428, 430, 462, 480, 506, 523, 525, 532, 536, 548, 586, 597, 603, 643, 655, 662, 667, 678, 695, 706, 737, 760, 770, 799, 809, 835, 850, 868, 869, 929, 947, 961, 974, 993, 1000, 1006, 1022, 1025, 1036, 1057, 1079, 1109, 1133, 1143, 1153, 1159, 1162, 1194, 1206, 1216, 1228, 1235, 1266, 1280, 1314, 1324, 1336, 1358, 1367, 1377, 1391, 1406, 1410, 1423, 1464, 1469, 1475, 1511, 1513, 1543, 1622, 1638, 1658, 1658, 1669, 1826, 3048, 3058, 3067, 3116, 3120, 3176, 3179, 3186, 3191, 3195, 3198, 3230, 3564, 3666, 3768, 3855, 3871
Zero-point energy: 833 kJ/mol
Entropy at 298.15 K (vibrations below 60 cm^-1 counted as 60): 624.4 J/(mol K)
Rotational constants (GHz): 0.491, 0.142, 0.134

**NC/C=C\[C@H](O)c1ccc(N)cc1, C10H14N2O**

27
NC/C=C\[C@H](O)c1ccc(N)cc1
C -0.3548 1.4704 -1.3497
H 2.5771 4.7034 -0.6029
C 1.4906 2.5846 0.3959
H 2.2039 3.0176 1.0859
C 0.2127 2.7087 -1.6304
C -1.0043 -3.2193 1.4903
C 1.1433 3.2794 -0.7643
C -0.0058 0.7741 -0.1987
H -1.0746 1.0357 -2.0268
H 1.4373 -1.4230 -0.2197
H -2.8837 -3.7547 0.8448
N 1.6712 4.5530 -1.0156
C 0.4858 -1.6319 0.2541
C 0.9222 1.3493 0.6685
H -1.1065 -0.4951 1.0924
H -0.8492 -4.0943 2.1253
H -1.3938 -2.4222 2.1249
H -0.0727 3.2396 -2.5299
H -1.6950 -4.2102 -0.1669
H 1.6803 4.7999 -1.9914
C 0.3025 -2.8021 0.8738
H 1.1127 -3.5204 0.8915
H 1.2084 0.8243 1.5722
C -0.5919 -0.5767 0.1250
N -2.0075 -3.4570 0.4337
O -1.5316 -0.9318 -0.8742
H -1.8766 -1.8013 -0.6079

Vibrational wavenumbers, cm⁻¹: 26, 40, 77, 124, 168, 191, 235, 250, 260, 310, 354, 371, 413, 422, 444, 484, 524, 600, 646, 651, 662, 732, 742, 762, 807, 831, 848, 868, 896, 927, 955, 981, 989, 1003, 1035, 1064, 1074, 1092, 1117, 1143, 1182, 1194, 1238, 1245, 1287, 1299, 1316, 1322, 1348, 1354, 1404, 1433, 1465, 1496, 1524, 1562, 1636, 1649, 1657, 1676, 1688, 2962, 3027, 3074, 3156, 3159, 3169, 3178, 3178, 3219, 3488, 3561, 3574, 3576, 3662
Zero-point energy: 605 kJ/mol
Entropy at 298.15 K (vibrations below 60 cm^-1 counted as 60): 463.3 J/(mol K)
Rotational constants (GHz): 2.517, 0.349, 0.319

**CC#CCC(=S)OCCl, C6H7ClOS**

16
CC#CCC(=S)OCCl
H 0.5026 0.9156 -3.5028
H -0.3644 2.0948 2.2806
C 0.1538 -0.1079 -3.3785
H -0.0357 -2.0754 0.8081
H 0.7148 -0.7426 -4.0618
O -0.7628 0.2645 1.4274
H -2.0672 1.7314 1.7875
C 0.5193 -0.1417 1.4714
S 1.6975 0.5048 2.3758
C 0.6944 -1.3117 0.5319
C 0.4917 -0.9091 -0.8595
H -0.8966 -0.1474 -3.6604
H 1.6921 -1.7177 0.6728
C -1.1532 1.3521 2.2244
Cl -1.5236 0.8374 3.8818
C 0.3373 -0.5470 -1.9987

Vibrational wavenumbers, cm⁻¹: 23, 25, 54, 82, 103, 185, 229, 300, 327, 364, 376, 450, 539, 621, 753, 760, 789, 922, 1006, 1056, 1058, 1072, 1165, 1168, 1230, 1275, 1305, 1362, 1390, 1421, 1469, 1484, 1492, 1493, 2324, 3050, 3052, 3112, 3125, 3125, 3132, 3200
Zero-point energy: 308 kJ/mol
Entropy at 298.15 K (vibrations below 60 cm^-1 counted as 60): 438.7 J/(mol K)
Rotational constants (GHz): 2.047, 0.536, 0.465

**NCC/C(=C/NN)c1cnsc1, C7H12N4S**

24
NCC/C(=C/NN)c1cnsc1
H 3.3440 0.5011 -0.7508
C 1.6059 -0.6035 -0.1547
H 1.8565 1.0221 -1.5398
N -2.1552 -1.0738 2.8184
N -2.4308 0.8701 -2.3437
H 2.5814 2.5600 0.1993
H 1.7990 -1.3701 -0.9098
H -1.6657 -1.9592 2.8913
H -2.3846 -0.5196 0.9201
C 0.1219 -0.4428 0.0492
S -1.6534 -0.0441 -3.4643
C -1.8293 0.7182 -1.1795
N -1.7261 -0.3614 1.6675
H 2.0627 -0.9413 0.7759
H 1.1843 1.8716 0.6608
N 2.1628 1.6841 0.4807
H -2.1992 1.2816 -0.3338
C 2.2837 0.6931 -0.5848
C -0.4883 -0.6591 -2.3996
C -0.3932 -0.5208 1.2912
C -0.7038 -0.1578 -1.1331
H 0.2732 -0.6859 2.1291
H 0.2807 -1.3418 -2.7218
H -1.9265 -0.5206 3.6321

Vibrational wavenumbers, cm⁻¹: 39, 43, 70, 111, 124, 154, 202, 234, 243, 281, 333, 361, 396, 461, 498, 532, 574, 605, 679, 690, 734, 799, 808, 854, 864, 884, 899, 914, 928, 940, 968, 1047, 1097, 1117, 1156, 1170, 1213, 1219, 1251, 1270, 1320, 1337, 1340, 1369, 1383, 1418, 1429, 1478, 1489, 1521, 1557, 1652, 1685, 1702, 2984, 3028, 3074, 3090, 3172, 3198, 3242, 3464, 3500, 3563, 3576, 3588
Zero-point energy: 520 kJ/mol
Entropy at 298.15 K (vibrations below 60 cm^-1 counted as 60): 467.8 J/(mol K)
Rotational constants (GHz): 0.899, 0.607, 0.417